## Calculated bonds broken and formed (isolated molecules, 298.15 K, bond dissociation enthalpies in kJ/mol, ±1.8 kJ/mol)

CP(C)C=N + N → CP(C)N + C=N: ΔH -2.9 kJ/mol
  broken: P-C in CP(C)C=N 292.4, N-H in N 448.6
  formed: P-N in CP(C)N 342.8, C-H in C=N 401.1

Cc1ccc(C=N)cc1 + Cl → N=Cc1ccc(CCl)cc1 + [H][H]: ΔH 72.4 kJ/mol
  broken: C-H in Cc1ccc(C=N)cc1 370.2, Cl-H in Cl 431.1
  formed: C-Cl in N=Cc1ccc(CCl)cc1 293.5, H-H in [H][H] 435.4

N=CCC(=O)O + Br → O=C(O)Br + CC=N: ΔH 39.2 kJ/mol
  broken: C-C in N=CCC(=O)O 343.7, Br-H in Br 364.7
  formed: C-Br in O=C(O)Br 287.7, C-H in CC=N 381.5

N=CCCO + ClCl → Cl + OCCC=NCl: ΔH -25.9 kJ/mol
  broken: H-N in N=CCCO 382.2, Cl-Cl in ClCl 242.0
  formed: H-Cl in Cl 431.1, N-Cl in OCCC=NCl 219.0

N=CCN + OO → NO + N=CCO: ΔH -98.0 kJ/mol
  broken: N-C in N=CCN 317.9, O-O in OO 209.5
  formed: N-O in NO 265.9, C-O in N=CCO 359.5